**Bond dissociation enthalpies (calculated, gas phase, 298.15 K, ±0.4 kcal/mol)**

C=CCC=NCO:

| bond | radicals formed | bond dissociation enthalpy (kcal/mol) |
| --- | --- | --- |
| C-N | C=CCC=[N] + [CH2]O | 74.7 |
| C-C | [CH2]C=C (allyl radical) + [CH]=NCO | 75.9 |
| C-H | C=C[CH]C=NCO + [H] (hydrogen atom) | 77.5 |
| C-H | C=CCC=N[CH]O + [H] (hydrogen atom) | 79.0 |
| C-O | [CH2]N=CCC=C + [OH] (hydroxyl radical) | 85.2 |
| C-C | [CH]=C (vinyl radical) + [CH2]C=NCO | 89.1 |
| C-H | C=CC[C]=NCO + [H] (hydrogen atom) | 98.1 |
| O-H | C=CCC=NC[O] + [H] (hydrogen atom) | 104.2 |
| C-H | C=[C]CC=NCO + [H] (hydrogen atom) | 108.4 |
| C-H | [CH]=CCC=NCO + [H] (hydrogen atom) | 111.3 |

C=CCCN=C:

| bond | radicals formed | bond dissociation enthalpy (kcal/mol) |
| --- | --- | --- |
| C-C | [CH2]C=C (allyl radical) + [CH2]N=C | 63.0 |
| C-N | [CH2]CC=C + C=[N] | 73.9 |
| C-H | C=CC[CH]N=C + [H] (hydrogen atom) | 85.6 |
| C-H | C=C[CH]CN=C + [H] (hydrogen atom) | 86.3 |
| C-H | [CH]=NCCC=C + [H] (hydrogen atom) | 97.2 |
| C-C | [CH]=C (vinyl radical) + [CH2]CN=C | 101.0 |
| C-H | C=[C]CCN=C + [H] (hydrogen atom) | 107.8 |
| C-H | [CH]=CCCN=C + [H] (hydrogen atom) | 111.3 |